# Geometry (computed, isolated molecules, Å, at the energy minimum)

21
C9H11F
H 1.4010 0.3010 -3.7629
H 1.8436 -0.3849 1.2662
H -1.4926 -1.8703 1.8407
H 0.2719 1.6372 -3.5806
C 0.6290 0.5280 -1.7741
H -1.9260 0.4890 2.4830
C -0.6971 0.1474 -1.5750
H -1.4177 0.2951 -2.3693
H 1.9183 1.7778 -2.9590
C -0.6559 -1.1866 1.9848
H 2.5666 0.6198 -0.8603
H -2.1419 -0.7099 -0.2440
C -1.0926 -0.0695 2.9093
H -0.2701 0.6165 3.1115
C 1.1230 -0.2358 0.4716
C -1.1068 -0.4189 -0.3737
H 0.1508 -1.7429 2.4623
C 1.0793 1.0967 -3.0898
C -0.2017 -0.6232 0.6663
C 1.5315 0.3307 -0.7301
F -1.5127 -0.5971 4.1230
SMILES: Cc1ccc(CCF)cc1

26
C8H14O4
H -0.9616 3.0190 0.3758
C 1.1559 -2.7550 -0.4473
C 1.0813 1.2465 0.2371
O 2.1834 -1.5256 1.3107
H 1.9641 0.6722 -0.0431
H -1.3341 -0.5539 -2.8400
O -1.3229 0.9743 0.5370
H 0.9888 2.0943 -0.4373
H -0.9709 -1.5196 0.7109
H -1.3636 -1.6464 -1.4463
H 0.3336 -3.4542 -0.2934
C 1.1840 -1.7339 0.6551
H 2.1004 -3.2883 -0.4829
H -2.6393 2.4627 0.2119
C 1.2490 1.7503 1.6464
C -1.3630 -0.5996 -1.7556
C -0.0762 -0.9340 0.9165
O -0.2044 0.0863 -1.3062
H -0.0890 -0.6533 1.9671
H -2.2726 -0.1233 -1.3927
O 1.0980 2.9096 1.9528
H 0.9794 -2.2442 -1.3946
H -1.4951 2.2176 -1.1249
C -0.1506 0.3518 0.0812
C -1.6060 2.2458 -0.0406
H 1.5314 1.0007 2.4025
SMILES: COC(CC=O)(CC(C)=O)OC